Computed acidities (gas phase, 298.15 K, ±2 kJ/mol)

C#CC1CCC(C(C)C)C1:

ion formed: atom | deprotonation enthalpy (kJ/mol)
[C-]#CC1CCC(C(C)C)C1: C | 1583

O=C(CC(F)(F)F)Nc1cccc(Br)c1:

O=C(CC(F)(F)F)[N-]c1cccc(Br)c1: N | 1398
O=C([CH-]C(F)(F)F)Nc1cccc(Br)c1: C | 1440

O=C(NCCl)OCBr:

O=C([N-]CCl)OCBr: N | 1417

CC(CN)c1ccc(C(F)(F)F)cc1:

CC(C[NH-])c1ccc(C(F)(F)F)cc1: N | 1609